Conformers (computed, gas phase, atoms numbered as in the SMILES, hydrogens last, from a machine-learned potential, ±0.1 kcal/mol)

CC[C@@H](N)CC(C)(C)c1cnc(C[C@@H](CN)n2ncnn2)nn1:

conformer: shape | ΔE (kcal/mol)
1: C1-C2-C3-N4 64°; C2-C3-N4-H30 68°; C2-C3-C5-C6 102°; C3-C5-C6-C7 -60°; C5-C6-C9-C10 -113° | 0.00
2: C1-C2-C3-N4 64°; C2-C3-N4-H30 73°; C2-C3-C5-C6 178°; C3-C5-C6-C7 -52°; C5-C6-C9-C10 -131° | 1.51
3: C1-C2-C3-N4 62°; C2-C3-N4-H30 70°; C2-C3-C5-C6 178°; C3-C5-C6-C7 -50°; C5-C6-C9-C10 61° | 2.05
4: C1-C2-C3-N4 54°; C2-C3-N4-H30 -60°; C2-C3-C5-C6 54°; C3-C5-C6-C7 -85°; C5-C6-C9-C10 -126° | 2.10
5: C1-C2-C3-N4 65°; C2-C3-N4-H30 -179°; C2-C3-C5-C6 100°; C3-C5-C6-C7 -175°; C5-C6-C9-C10 106° | 3.13

CC[C@@H](N)CSc1ccncc1O:

1: C1-C2-C3-N4 61°; C2-C3-N4-H20 37°; C2-C3-C5-S6 -72°; C3-C5-S6-C7 -124°; C5-S6-C7-C8 -126°; hydrogen bond O13-H···N4 1.80 Å | 0.00
2: C1-C2-C3-N4 -180°; C2-C3-N4-H20 -39°; C2-C3-C5-S6 -169°; C3-C5-S6-C7 121°; C5-S6-C7-C8 129°; hydrogen bond O13-H···N4 1.79 Å | 0.20
3: C1-C2-C3-N4 -176°; C2-C3-N4-H20 -153°; C2-C3-C5-S6 -52°; C3-C5-S6-C7 -121°; C5-S6-C7-C8 -110°; hydrogen bond O13-H···N4 1.87 Å | 0.62
4: C1-C2-C3-N4 61°; C2-C3-N4-H20 38°; C2-C3-C5-S6 165°; C3-C5-S6-C7 123°; C5-S6-C7-C8 111°; hydrogen bond O13-H···N4 1.86 Å | 0.72
5: C1-C2-C3-N4 -65°; C2-C3-N4-H20 -76°; C2-C3-C5-S6 163°; C3-C5-S6-C7 122°; C5-S6-C7-C8 111°; hydrogen bond O13-H···N4 1.86 Å | 1.42

CC[C@@H](N)c1cc(CO)co1:

1: C1-C2-C3-N4 177°; C2-C3-N4-H18 64°; C2-C3-C5-C6 121°; C6-C7-C8-O9 59°; C7-C8-O9-H23 54° | 0.00
2: C1-C2-C3-N4 63°; C2-C3-N4-H18 66°; C2-C3-C5-C6 118°; C6-C7-C8-O9 -61°; C7-C8-O9-H23 -52° | 0.51
3: C1-C2-C3-N4 -59°; C2-C3-N4-H18 -56°; C2-C3-C5-C6 -107°; C6-C7-C8-O9 62°; C7-C8-O9-H23 50° | 0.87
4: C1-C2-C3-N4 178°; C2-C3-N4-H18 65°; C2-C3-C5-C6 120°; C6-C7-C8-O9 -58°; C7-C8-O9-H23 -52° | 1.21
5: C1-C2-C3-N4 -64°; C2-C3-N4-H18 70°; C2-C3-C5-C6 94°; C6-C7-C8-O9 58°; C7-C8-O9-H23 51° | 1.52

CC[C@@H](N)c1cc(N)c([N+](=O)[O-])c(F)c1C:

1: C1-C2-C3-N4 65°; C2-C3-N4-H23 -61°; C2-C3-C5-C6 -90°; C6-C7-N8-H26 -155°; C7-C9-N10-O11 141°; hydrogen bond N8-H···O12 2.03 Å | 0.00
2: C1-C2-C3-N4 177°; C2-C3-N4-H23 -60°; C2-C3-C5-C6 -73°; C6-C7-N8-H26 154°; C7-C9-N10-O11 39°; hydrogen bond N8-H···O11 2.04 Å | 0.25
3: C1-C2-C3-N4 179°; C2-C3-N4-H23 -58°; C2-C3-C5-C6 115°; C6-C7-N8-H26 -155°; C7-C9-N10-O11 141°; hydrogen bond N8-H···O12 2.02 Å | 1.32
4: C1-C2-C3-N4 174°; C2-C3-N4-H23 58°; C2-C3-C5-C6 -69°; C6-C7-N8-H26 -16°; C7-C9-N10-O11 140°; hydrogen bond N8-H···O12 2.03 Å | 1.46
5: C1-C2-C3-N4 62°; C2-C3-N4-H23 179°; C2-C3-C5-C6 113°; C6-C7-N8-H26 -17°; C7-C9-N10-O11 141°; hydrogen bond N8-H···O12 2.03 Å | 1.79

CC[C@@H](N)c1cc[nH]n1:

1: C1-C2-C3-N4 178°; C2-C3-N4-H16 -60°; C2-C3-C5-C6 -71° | 0.00
2: C1-C2-C3-N4 63°; C2-C3-N4-H16 -64°; C2-C3-C5-C6 -80° | 0.37
3: C1-C2-C3-N4 174°; C2-C3-N4-H16 -178°; C2-C3-C5-C6 100° | 0.53
4: C1-C2-C3-N4 -62°; C2-C3-N4-H16 -81°; C2-C3-C5-C6 40° | 1.38
5: C1-C2-C3-N4 62°; C2-C3-N4-H16 70°; C2-C3-C5-C6 108° | 1.59